## Bonds broken and formed, calculated (isolated molecules, 298.15 K, bond dissociation enthalpies in kJ/mol, ±3 kJ/mol)

C#Cc1cccc(C(=O)NCCO)c1 + ammonia, N -> C#Cc1cccc(C(N)=O)c1 + ethanolamine, NCCO; broken C-N in C#Cc1cccc(C(=O)NCCO)c1 405, N-H in ammonia, N 449; formed C-N in C#Cc1cccc(C(N)=O)c1 412, N-H in ethanolamine, NCCO 420; ΔH 854 - 832 = 22 kJ/mol